Isomers (computed, gas phase, 298.15 K)

**C9H10O4 (±0.2 kcal/mol)**

isomer	relative enthalpy (kcal/mol)
CC#CC(=O)/C=C/[C@@H](O)OC(C)=O	0.0
CC#CC(=O)/C=C\[C@@H](O)OC(C)=O	2.3

**C6H6O2S (±0.4 kcal/mol)**

isomer	relative enthalpy (kcal/mol)
C#CCOC(=O)/C=C\S	37.3
CC#CC(=S)CC(=O)O	23.6
C#C[C@@H](O)/C=C/C(=O)S	44.9
C#CCC(=S)C(=O)OC	43.5
C#CC(=S)CC(=O)OC	39.4
O=C(S)Cc1ccco1	0.0
C#CCC(=O)C(=O)CS	39.2
C#CCC(=S)OCC=O	50.7

**C13H17ClN2S2 (±0.3 kcal/mol)**

isomer	relative enthalpy (kcal/mol)
CC(C)c1ccccc1/N=N/[C@@H]1C[C@H](Cl)SCS1	0.4
CC(C)c1ccccc1/N=N/[C@@H]1C[C@@H](Cl)SCS1	0.0

**C7H11N7O3Si (±0.3 kcal/mol)**

isomer	relative enthalpy (kcal/mol)
C[Si](C)(C)N/C(=N/OC(=O)O)n1nnnc1C#N	5.1
C[Si](C)(C)N/C(=N\OC(=O)O)n1nnnc1C#N	0.0

**C13H24N8O2 (±0.3 kcal/mol)**

isomer	relative enthalpy (kcal/mol)
CN(C)C(N(C)C)[C@@](C)(CN)[C@@H](Nc1nnno1)c1cocn1	3.0
CN(C)C(N(C)C)[C@@](C)(CN)[C@H](Nc1nnno1)c1cocn1	0.0

**C13H17ClO (±0.7 kcal/mol)**

isomer	relative enthalpy (kcal/mol)
C=CCCC[C@@H](Cl)c1ccc(OC)cc1	27.0
COc1ccc(C[C@@H](Cl)C2CCC2)cc1	29.0
CC(C)(C)[C@@H](C=O)Cc1ccc(Cl)cc1	6.7
CC(C)(C)CC(=O)Cc1ccc(Cl)cc1	0.0
CC(C)(C)/C=C(\O)Cc1ccc(Cl)cc1	11.7
COc1ccc([C@H]2CC[C@H](Cl)CC2)cc1	4.8
Cl[C@@H](CCOc1ccccc1)C1CCC1	28.4
CC(C)[C@@H](CC=O)Cc1ccc(Cl)cc1	8.2
CC(C)(C)CO/C=C\c1ccc(Cl)cc1	18.6
CO[C@H]1CC[C@@H](c2ccc(Cl)cc2)CC1	8.8
CC(C)(C)C/C(O)=C/c1ccc(Cl)cc1	7.4
CC(C)(C)[C@@H](O)/C=C/c1ccc(Cl)cc1	12.1

**C3H4O3S (±0.3 kcal/mol)**

isomer	relative enthalpy (kcal/mol)
O=C(O)CC(=O)S	0.0
C[S@@](=O)C(=O)C=O	54.5
CS(=O)(=O)C=C=O	41.5
O=C(O)C(=O)CS	8.7
CSC(=O)C(=O)O	2.9

**C12H11F2NO3 (±0.3 kcal/mol)**

isomer	relative enthalpy (kcal/mol)
COc1ccc([C@@H]2C(=O)NC(=O)[C@@H]2C(F)F)cc1	3.2
COc1ccc([C@@H]2C(=O)NC(=O)[C@H]2C(F)F)cc1	0.0